Isomers, computed (isolated molecules, 298.15 K, machine-learned potential, ±1.2 kJ/mol):

**C6H11N4O3P**

isomer: relative enthalpy (kJ/mol)
- CP(C)O/N=C(\CCO)c1nnno1: 0.0
- CP(C)O/N=C(/CCO)c1nnno1: 9.2

**C13H19N3O3S**

- NS(=O)(=O)[C@@H]1CCCC[C@@H]1NC(=O)Nc1ccccc1: 0.0
- NS(=O)(=O)[C@@H]1CCCC[C@H]1NC(=O)Nc1ccccc1: 18.0

**C17H25NS**

- c1cncc(CCC[C@@H]2CCS[C@@H]3CCCC[C@H]23)c1: 0.0
- c1cncc(CCC[C@@H]2CCS[C@H]3CCCC[C@H]23)c1: 0.8
- c1cncc(CCC[C@@H]2CCS[C@@H]3CCCC[C@@H]23)c1: 1.8
- c1cncc(CCC[C@@H]2CCS[C@H]3CCCC[C@@H]23)c1: 3.4